# Calculated geometry (isolated molecules, Å, at the energy minimum)

33
C15H15NO2
C -1.96 0.65 -0.52
C 0.76 0.07 2.10
H -1.17 -4.32 -2.23
C -1.43 -2.19 -2.14
O -3.12 2.57 -1.40
C 3.07 0.51 3.60
H -0.97 -0.99 1.43
C -0.76 0.86 0.38
C 0.60 -0.98 -1.96
H -0.97 1.15 -2.37
N 0.65 -3.39 -2.07
H -0.24 2.77 -0.48
C 1.27 -2.20 -1.98
H -2.51 -2.24 -2.21
H 2.31 0.38 4.37
C 1.16 2.19 1.01
C -1.56 0.32 -1.97
O 2.67 1.48 2.65
H 3.27 -0.45 3.12
H 1.78 3.07 0.91
C -0.68 -3.36 -2.15
H -2.46 0.25 -2.58
H 1.17 -0.06 -1.88
H -3.23 2.11 0.55
C -0.78 -0.96 -2.04
H 2.35 -2.24 -1.92
C 1.54 1.21 1.94
C 0.03 2.01 0.24
H -2.54 -0.18 -0.11
C -0.38 -0.09 1.31
H 3.98 0.89 4.04
C -2.84 1.87 -0.45
H 1.02 -0.70 2.81

Structure: COc1ccc([C@@H](C=O)Cc2ccncc2)cc1

25
C11H11NO2
C 1.08 1.51 -0.97
C -1.24 -2.29 1.51
C -0.98 0.62 -0.11
H 0.21 -3.74 0.60
H -2.05 0.52 -0.20
H 1.61 -0.30 1.84
O 1.85 2.22 -1.84
O 0.95 -2.87 2.26
N -2.54 -2.53 -0.75
H 0.67 2.10 -3.55
H 2.84 1.04 0.15
C -1.98 -2.42 0.25
C 1.18 2.84 -2.92
H -0.85 1.83 -1.87
H -2.05 -0.40 2.13
C -0.30 1.37 -1.07
H -1.83 -2.81 2.28
C 0.09 -3.03 1.43
C -1.06 -0.82 1.95
H -0.52 -0.84 2.89
H 0.45 3.58 -2.57
C 1.77 0.91 0.09
C 1.07 0.17 1.03
H 1.95 3.34 -3.50
C -0.31 0.01 0.94

Structure: COc1ccc(C[C@@H](C#N)C=O)cc1

36
C14H20O2
C 0.42 -3.81 -0.70
H -2.43 3.28 0.87
C -1.30 -1.57 -0.35
H -2.15 5.26 1.99
H -1.83 1.59 -0.81
H -0.53 -2.39 -2.89
C 0.19 -1.31 -0.43
H -2.89 3.97 2.99
C 0.88 -2.45 -1.23
H 2.80 -1.42 -1.44
H 0.94 -1.44 -3.16
O -0.82 3.99 2.95
H 1.50 0.20 -1.25
C -1.47 2.79 0.94
H -0.63 -4.00 -0.91
C -0.58 3.08 1.96
H -2.06 5.34 3.77
C 0.55 -2.36 -2.72
H 0.57 -3.88 0.38
H 0.57 -1.37 0.59
H 1.00 -3.20 -3.25
C 0.65 2.43 2.02
C 2.39 -2.35 -1.04
H -0.14 0.24 -1.89
H 2.65 -2.40 0.02
H 1.33 2.68 2.82
O -2.12 -1.07 -1.08
H 1.93 0.98 1.12
H -1.62 -2.28 0.43
H 1.00 -4.60 -1.17
C -2.05 4.67 2.91
C 0.97 1.48 1.06
C -1.13 1.83 -0.02
C 0.09 1.17 0.02
H 2.89 -3.18 -1.55
C 0.44 0.10 -0.98

Structure: COc1ccc(C[C@@H](C=O)C(C)(C)C)cc1

29
C12H14O3
H 2.47 1.23 -2.19
H -2.32 1.41 1.29
H 1.43 -1.79 1.20
H 1.10 -0.34 3.18
C 0.64 0.16 -2.43
C -0.26 -1.02 0.12
H -2.74 1.81 3.50
C -0.01 -1.85 -1.10
C -1.78 2.31 3.56
C -1.50 0.72 1.29
O 2.22 -2.84 -3.35
H -1.99 -0.02 -0.66
C -0.62 0.63 2.36
H 2.03 -1.19 -1.45
H 0.30 -2.86 -0.83
C 1.42 1.33 -1.90
C 0.43 -0.28 2.33
H 0.47 -2.05 -3.96
H -0.93 -1.93 -1.69
O -0.33 0.29 -3.15
H -1.70 3.05 2.77
C 0.61 -1.09 1.22
H 1.01 2.26 -2.28
C 1.09 -1.23 -2.00
C 1.28 -2.11 -3.21
O -0.71 1.38 3.49
H 1.39 1.31 -0.81
H -1.69 2.80 4.53
C -1.31 -0.10 0.18

Structure: COc1ccc(C[C@@H](C=O)C(C)=O)cc1

31
C12H16O3
H 0.03 0.85 5.94
H -0.02 -1.34 3.13
H -0.37 -2.04 0.81
H 2.74 0.15 -1.48
H 2.72 1.50 -2.62
H -1.44 2.58 2.16
C -1.26 -0.58 -1.29
O -0.55 1.17 4.05
H 0.73 -1.38 -1.45
C 0.09 -0.70 -2.04
H 0.96 -0.07 4.75
C 0.79 0.64 -2.22
O -0.01 -0.95 -4.44
C -0.19 -1.41 -3.34
H -1.77 -1.55 -1.32
C -0.71 0.68 2.79
C -0.60 -1.02 1.09
C -1.09 -0.14 0.13
C -0.03 0.28 5.02
C -1.40 1.16 0.54
H 2.08 -0.29 -4.16
C 2.29 0.51 -2.40
H -1.79 1.86 -0.19
H -0.62 -2.42 -3.23
H 0.35 1.15 -3.08
H 0.61 1.27 -1.35
H -0.69 -0.57 5.17
O 2.66 -0.42 -3.41
C -0.40 -0.63 2.42
H -1.89 0.13 -1.83
C -1.21 1.57 1.85

Structure: COc1ccc(C[C@@H](C=O)CCO)cc1

27
C11H13FO2
O -1.68 2.63 -3.53
C 0.19 -0.06 -0.77
H -1.62 1.34 0.70
H -0.26 2.63 -0.88
C 1.81 -3.13 2.86
H -1.41 -1.39 -0.29
H 2.57 -3.49 3.54
C -1.10 2.04 -1.27
C 2.21 -0.39 0.52
H -1.42 0.12 -2.17
C 1.61 -1.44 1.22
F -3.18 1.17 -0.55
H 2.00 1.08 -1.00
C 0.30 -1.80 0.92
H 0.05 0.91 -2.68
C -1.73 2.89 -2.36
C -0.39 -1.11 -0.07
C -0.58 0.71 -1.81
H -0.19 -2.61 1.45
H 1.53 -3.93 2.17
O 2.38 -2.04 2.16
H 3.24 -0.13 0.76
H -2.25 3.80 -2.00
H 0.93 -2.82 3.43
C -2.07 1.89 -0.12
H -2.43 2.85 0.23
C 1.51 0.28 -0.46

Structure: COc1ccc(C[C@@H](C=O)CF)cc1